Enthalpies of isomers, calculated (isolated molecules, 298.15 K)

**C11H8N4OS (±3 kJ/mol)**

isomer: relative enthalpy (kJ/mol)
O[C@H](c1cnsn1)c1nccc2cccnc12: 0
O[C@H](c1ccsn1)c1cccc2ncnnc12: 101
c1ccc2nc(COc3nnns3)ccc2c1: 130

**C8H16N2O (±0.9 kJ/mol)**

CC(=O)N[C@H]1CCC[C@@H](C)N1: 0
CC(=O)N[C@H]1CCC[C@H](C)N1: 11